## Calculated torsional energies (isolated molecules, the rest relaxed at each angle, atoms numbered as in the SMILES, hydrogens last, from a machine-learned potential, ±0.1 kcal/mol)

### CC(=O)c1ccc(O)s1

{"c1_c2_c4_c5_angle_degrees": -120, "relative_energy_kcal_per_mol": 6.4}
{"c1_c2_c4_c5_angle_degrees": -60, "relative_energy_kcal_per_mol": 5.7}
{"c1_c2_c4_c5_angle_degrees": 0, "relative_energy_kcal_per_mol": 0.0}
{"c1_c2_c4_c5_angle_degrees": 60, "relative_energy_kcal_per_mol": 5.7}
{"c1_c2_c4_c5_angle_degrees": 120, "relative_energy_kcal_per_mol": 6.4}
{"c1_c2_c4_c5_angle_degrees": 180, "relative_energy_kcal_per_mol": 1.6}

### O=C1CC[C@@H](c2ccc([N+](=O)[O-])cc2)N1

{"c4_c5_c6_c7_angle_degrees": -120, "relative_energy_kcal_per_mol": 0.4}
{"c4_c5_c6_c7_angle_degrees": -60, "relative_energy_kcal_per_mol": 1.3}
{"c4_c5_c6_c7_angle_degrees": 0, "relative_energy_kcal_per_mol": 3.0}
{"c4_c5_c6_c7_angle_degrees": 60, "relative_energy_kcal_per_mol": 0.3}
{"c4_c5_c6_c7_angle_degrees": 120, "relative_energy_kcal_per_mol": 1.3}
{"c4_c5_c6_c7_angle_degrees": 180, "relative_energy_kcal_per_mol": 3.0}